Geometry (computed, gas phase, Å, at the energy minimum):

**CSC/C=C\COC(C)=O, C7H12O2S**

Rotational constants (GHz): 1.807, 0.651, 0.525

22
CSC/C=C\COC(C)=O C7H12O2S
H 0.549 1.824 -3.242
C -0.928 -1.531 0.367
H -2.824 -0.936 -0.405
C -0.476 0.751 -1.725
H 3.342 0.833 1.509
C 2.311 0.562 1.294
H -0.546 0.746 1.809
H 0.347 -2.201 1.868
C -1.826 -0.525 -0.273
H 1.812 1.384 0.788
O -1.386 -0.233 -1.617
H -0.719 -0.254 3.257
C -0.157 -0.126 2.330
H -1.886 0.399 0.292
O -0.089 1.410 -0.793
H -0.860 0.890 -3.822
C -0.235 -1.365 1.497
H 2.299 -0.320 0.656
S 1.532 0.223 2.881
H 0.627 0.057 -3.393
H -0.874 -2.489 -0.136
C -0.013 0.902 -3.142

**CSC/C=C/COO, C5H10O2S**

Rotational constants (GHz): 2.994, 0.835, 0.698

18
CSC/C=C/COO C5H10O2S
O -1.157 0.929 2.010
H 1.849 0.308 0.193
C 0.283 -1.025 0.582
H 1.087 -0.186 2.379
H 0.405 -1.818 2.574
C 0.289 -0.861 2.063
C -1.090 1.220 -1.790
H 2.069 -0.674 -2.129
C 1.123 -0.380 -0.227
H -1.494 2.171 -2.128
H 0.405 -1.264 -2.040
C 1.082 -0.474 -1.713
O -0.964 -0.403 2.561
H -1.077 1.199 -0.703
H -0.470 -1.689 0.170
H -1.200 1.434 2.829
S 0.577 1.101 -2.460
H -1.715 0.414 -2.170

**CSC/C=C\COO, C5H10O2S**

Rotational constants (GHz): 2.565, 1.158, 0.934

18
CSC/C=C\COO C5H10O2S
O 0.324 0.754 1.718
H -2.278 -0.702 -1.035
H 3.071 -1.428 -1.637
C -1.902 0.192 0.801
H -1.195 2.022 1.677
H 2.183 -0.313 -2.689
H 0.275 0.962 -0.625
H 0.766 -1.028 1.303
O 0.586 -0.601 2.160
H -0.408 0.384 -2.164
H -1.405 0.689 2.817
C 2.321 -0.641 -1.661
H 2.652 0.190 -1.043
C -1.076 0.943 1.808
H -2.890 -0.091 1.144
C -1.562 -0.142 -0.447
C -0.254 0.147 -1.112
S 0.793 -1.337 -1.012

**CSC/C=C\CS, C5H10S2**

Rotational constants (GHz): 3.042, 0.877, 0.734

17
CSC/C=C\CS C5H10S2
C -0.977 1.302 -0.403
S 0.637 -2.772 0.385
H -0.449 -0.763 2.356
H -1.121 -1.436 -0.586
H 1.830 0.522 -0.096
S 0.438 2.262 -1.011
C -0.842 -1.708 0.427
C -0.736 0.760 0.966
C -0.666 -0.527 1.322
H -1.803 2.014 -0.394
H -1.619 -2.366 0.817
H 2.592 1.397 -1.435
H -0.568 1.510 1.730
H 1.475 -1.842 -0.084
H 1.361 0.172 -1.783
H -1.216 0.527 -1.129
C 1.666 0.949 -1.083

**CSC/C=C/CS(C)(=O)=O, C6H12O2S2**

Rotational constants (GHz): 1.925, 0.513, 0.469

22
CSC/C=C/CS(C)(=O)=O C6H12O2S2
H -2.878 0.005 0.803
H 0.196 1.966 0.740
H 1.194 -1.307 -0.232
H 2.854 -1.646 -0.754
H -0.660 -0.850 1.578
C -0.741 0.132 1.128
O -3.189 -0.211 -1.891
S 2.821 0.301 0.576
O -1.448 -1.761 -1.026
C 2.236 -1.330 0.084
H -1.035 1.468 -2.331
S -1.928 -0.426 -1.245
C 1.581 0.673 1.853
H 1.980 1.518 2.410
H -2.125 1.465 0.135
C 0.272 0.996 1.220
H 2.356 -2.039 0.900
H 0.246 0.450 -1.587
C -1.976 0.405 0.339
H 1.504 -0.181 2.526
C -0.688 0.456 -2.145
H -0.573 -0.084 -3.082

**CSC/C=C\CS(C)(=O)=O, C6H12O2S2**

Rotational constants (GHz): 2.208, 0.423, 0.411

22
CSC/C=C\CS(C)(=O)=O C6H12O2S2
S -1.791 1.742 0.416
O -1.369 3.089 0.164
C 0.660 0.934 -0.480
S 2.017 -2.540 -0.509
H -0.253 1.490 2.187
C 0.938 -2.313 -1.930
O -3.163 1.370 0.233
H 0.980 1.902 -0.844
H -1.088 -0.360 -0.346
H -0.092 -2.559 -1.679
H 1.857 -1.397 1.528
H -1.587 0.286 2.261
H 1.001 -1.292 -2.303
C 1.331 -1.262 0.583
H -1.889 1.986 2.709
H -1.171 0.876 -1.605
C 1.572 0.108 0.046
H 0.277 -1.473 0.758
H 1.286 -2.994 -2.702
C -1.319 1.320 2.065
H 2.606 0.430 0.049
C -0.802 0.658 -0.601